Conformers of CC(=O)Oc1ccc2cccc(C(C)(C)C)c2c1 (computed, gas phase, atoms numbered as in the SMILES, hydrogens last, machine-learned potential, ±0.1 kcal/mol)

| conformer | shape | ΔE (kcal/mol) |
| --- | --- | --- |
| 1 | C1-C2-O4-C5 -178°; C2-O4-C5-C6 -131°; C11-C12-C13-C14 -117° | 0.00 |
| 2 | C1-C2-O4-C5 179°; C2-O4-C5-C6 -64°; C11-C12-C13-C14 0° | 0.21 |
| 3 | C1-C2-O4-C5 178°; C2-O4-C5-C6 -96°; C11-C12-C13-C14 -117° | 0.42 |
| 4 | C1-C2-O4-C5 1°; C2-O4-C5-C6 -93°; C11-C12-C13-C14 -118° | 3.85 |